# Computed proton affinities (gas phase, 298.15 K, machine-learned potential, ±0.5 kcal/mol)

## CN(C)N1CC(S(C)(=O)=O)CC1=O

{"ion_formed": "C[NH+](C)N1CC(S(C)(=O)=O)CC1=O", "atom": "N", "proton_affinity_kcal_per_mol": 222.6}
{"ion_formed": "CN(C)N1CC(S(C)(=O)=O)CC1=[OH+]", "atom": "O", "proton_affinity_kcal_per_mol": 221.0}
{"ion_formed": "CN(C)N1CC(S(C)(=O)=[OH+])CC1=O", "atom": "O", "proton_affinity_kcal_per_mol": 191.6}

## CN(C)N1CC([N+](=O)[O-])CC1=O

{"ion_formed": "C[NH+](C)N1CC([N+](=O)[O-])CC1=O", "atom": "N", "proton_affinity_kcal_per_mol": 216.8}
{"ion_formed": "CN(C)N1CC([N+](=O)[O-])CC1=[OH+]", "atom": "O", "proton_affinity_kcal_per_mol": 209.4}

## CN1CC(Br)CC1=O

{"ion_formed": "CN1CC(Br)CC1=[OH+]", "atom": "O", "proton_affinity_kcal_per_mol": 213.3}

## CN1CC(C#N)CC1=O

{"ion_formed": "CN1CC(C#N)CC1=[OH+]", "atom": "O", "proton_affinity_kcal_per_mol": 207.7}
{"ion_formed": "CN1CC(C#[NH+])CC1=O", "atom": "N", "proton_affinity_kcal_per_mol": 186.6}